Calculated conformers (gas phase, atoms numbered as in the SMILES, hydrogens last, machine-learned potential, ±0.004 eV):

**C#C[C@@]1(Br)C[C@@H]2C[C@H](S(N)(=O)=O)CC[C@H]21**

| conformer | shape | energy above the lowest (eV) |
| --- | --- | --- |
| 1 | C7-C8-S9-N10 -65°; C8-S9-N10-H23 -117°; C5 on C6 equatorial; S9 on C8 equatorial; C3 on C15 equatorial | 0.000 |
| 2 | C7-C8-S9-N10 173°; C8-S9-N10-H23 -118°; C5 on C6 equatorial; S9 on C8 equatorial; C3 on C15 equatorial | 0.005 |
| 3 | C7-C8-S9-N10 59°; C8-S9-N10-H23 -116°; C5 on C6 equatorial; S9 on C8 equatorial; C3 on C15 equatorial | 0.007 |
| 4 | C7-C8-S9-N10 61°; C8-S9-N10-H23 111° | 0.195 |
| 5 | C7-C8-S9-N10 171°; C8-S9-N10-H23 -115° | 0.204 |

**C#C[C@@]1(Br)C[C@@H]2CCC[C@@]2(C)C[C@@H]1C**

| conformer | shape | energy above the lowest (eV) |
| --- | --- | --- |
| 1 | C2 on C3 axial; Br4 on C3 equatorial; C7 on C6 equatorial; C9 on C10 equatorial; C11 on C10 axial; C14 on C13 axial | 0.000 |
| 2 | differs in other angles | 0.112 |

**C#C[C@@]1(Br)C[C@@H]2CCC[C@]2(C)C[C@@H]1C**

| conformer | shape | energy above the lowest (eV) |
| --- | --- | --- |
| 1 | C2 on C3 equatorial; Br4 on C3 axial; C7 on C6 axial; C9 on C10 equatorial; C11 on C10 axial; C14 on C13 equatorial | 0.000 |
| 2 | differs in other angles | 0.063 |

**C#C[C@@]1(Br)C[C@@H]2CCC[C@]2(C)C[C@H]1C**

| conformer | shape | energy above the lowest (eV) |
| --- | --- | --- |
| 1 | C2 on C3 axial; Br4 on C3 equatorial; C7 on C6 equatorial; C9 on C10 axial; C11 on C10 equatorial; C14 on C13 equatorial | 0.000 |
| 2 | differs in other angles | 0.215 |
| 3 | differs in other angles | 0.313 |
| 4 | C2 on C3 equatorial; Br4 on C3 axial; C7 on C6 axial; C9 on C10 equatorial; C11 on C10 axial; C14 on C13 axial | 0.328 |

**C#C[C@@]1(Br)CCSC[C@H]1S**

| conformer | shape | energy above the lowest (eV) |
| --- | --- | --- |
| 1 | C8-C9-S10-H19 39°; C2 on C3 equatorial; Br4 on C3 axial; S10 on C9 axial | 0.000 |
| 2 | C8-C9-S10-H19 62°; C2 on C3 axial; Br4 on C3 equatorial; S10 on C9 equatorial | 0.007 |
| 3 | C8-C9-S10-H19 -178°; C2 on C3 axial; Br4 on C3 equatorial; S10 on C9 equatorial | 0.017 |
| 4 | C8-C9-S10-H19 -50°; C2 on C3 axial; Br4 on C3 equatorial; S10 on C9 equatorial | 0.069 |

19
C#C[C@@]1(Br)CCSC[C@H]1S conformer 1, 0.000 eV
C -1.44 2.96 -0.43
C -0.75 1.98 -0.36
C 0.09 0.79 -0.25
Br 1.84 1.31 -1.05
C 0.32 0.43 1.22
C 1.21 -0.78 1.43
S 0.56 -2.28 0.66
C 0.40 -1.63 -1.01
C -0.47 -0.37 -1.10
S -2.21 -0.73 -0.68
H -2.05 3.82 -0.50
H 0.74 1.30 1.72
H -0.67 0.24 1.65
H 2.22 -0.59 1.05
H 1.29 -1.00 2.49
H -0.05 -2.42 -1.61
H 1.39 -1.42 -1.41
H -0.50 -0.04 -2.13
H -1.92 -1.58 0.31

19
C#C[C@@]1(Br)CCSC[C@H]1S conformer 2, 0.007 eV
C -1.81 1.13 1.57
C -1.07 0.27 1.16
C -0.18 -0.73 0.60
Br -0.16 -2.28 1.83
C -0.71 -1.27 -0.73
C -0.77 -0.20 -1.81
S 0.87 0.43 -2.22
C 1.33 0.94 -0.55
C 1.26 -0.19 0.47
S 1.99 0.36 2.04
H -2.47 1.87 1.95
H -0.07 -2.08 -1.06
H -1.71 -1.67 -0.56
H -1.41 0.63 -1.51
H -1.17 -0.62 -2.73
H 0.70 1.77 -0.23
H 2.36 1.30 -0.62
H 1.89 -1.02 0.14
H 1.12 1.34 2.26

19
C#C[C@@]1(Br)CCSC[C@H]1S conformer 3, 0.017 eV
C 0.80 1.84 1.82
C 0.78 1.19 0.81
C 0.73 0.33 -0.36
Br 2.12 0.96 -1.62
C 1.11 -1.11 -0.01
C 0.13 -1.76 0.95
S -1.52 -1.90 0.23
C -1.74 -0.16 -0.18
C -0.64 0.39 -1.08
S -1.18 2.06 -1.54
H 0.83 2.44 2.70
H 2.11 -1.10 0.43
H 1.16 -1.69 -0.94
H 0.45 -2.77 1.18
H 0.07 -1.20 1.88
H -2.70 -0.09 -0.70
H -1.81 0.43 0.74
H -0.56 -0.22 -1.97
H -0.14 2.35 -2.33

19
C#C[C@@]1(Br)CCSC[C@H]1S conformer 4, 0.069 eV
C -2.20 0.46 -1.58
C -1.31 0.70 -0.80
C -0.26 0.93 0.18
Br -0.24 2.86 0.59
C -0.59 0.22 1.51
C -0.64 -1.29 1.36
S 0.96 -1.97 0.87
C 1.18 -0.98 -0.62
C 1.13 0.52 -0.34
S 1.52 1.46 -1.86
H -2.97 0.28 -2.29
H 0.18 0.50 2.24
H -1.55 0.60 1.86
H -1.40 -1.59 0.64
H -0.88 -1.75 2.32
H 0.43 -1.24 -1.37
H 2.16 -1.25 -1.01
H 1.85 0.78 0.43
H 2.63 0.77 -2.12

**C#C[C@@]1(Br)CON(C(C)=O)C1**

| conformer | shape | energy above the lowest (eV) |
| --- | --- | --- |
| 1 | O6-N7-C8-C9 20° | 0.000 |
| 2 | O6-N7-C8-C9 -24° | 0.008 |
| 3 | O6-N7-C8-C9 24° | 0.022 |
| 4 | O6-N7-C8-C9 -173° | 0.117 |
| 5 | O6-N7-C8-C9 172° | 0.127 |

19
C#C[C@@]1(Br)CON(C(C)=O)C1 conformer 1, 0.000 eV
C -0.95 1.60 -3.42
C -0.62 1.23 -2.32
C -0.25 0.76 -1.01
Br 1.15 1.91 -0.26
C -1.41 0.69 -0.02
O -0.97 -0.18 1.01
N 0.03 -1.04 0.44
C 1.16 -1.20 1.25
C 0.99 -0.85 2.69
O 2.17 -1.66 0.77
C 0.21 -0.70 -0.95
H -1.24 1.93 -4.39
H -1.65 1.65 0.43
H -2.28 0.27 -0.53
H 1.85 -1.22 3.23
H 0.91 0.23 2.80
H 0.07 -1.28 3.09
H 1.25 -0.85 -1.23
H -0.44 -1.29 -1.59

19
C#C[C@@]1(Br)CON(C(C)=O)C1 conformer 2, 0.008 eV
C 0.35 3.45 -0.24
C 0.76 2.32 -0.29
C 1.21 0.95 -0.33
Br 3.14 0.93 -0.74
C 0.98 0.19 0.98
O 0.86 -1.17 0.58
N 0.04 -1.10 -0.57
C -1.32 -1.31 -0.34
C -1.66 -2.10 0.89
O -2.13 -0.94 -1.16
C 0.46 0.06 -1.35
H -0.01 4.45 -0.20
H 0.04 0.54 1.42
H 1.80 0.27 1.68
H -2.70 -2.37 0.84
H -1.03 -2.98 0.97
H -1.48 -1.49 1.78
H 1.11 -0.24 -2.17
H -0.43 0.55 -1.75

19
C#C[C@@]1(Br)CON(C(C)=O)C1 conformer 3, 0.022 eV
C -2.43 -2.37 -1.70
C -1.55 -1.93 -1.01
C -0.51 -1.35 -0.18
Br 0.37 -2.80 0.80
C 0.54 -0.58 -1.00
O 0.07 0.76 -0.97
N -0.32 0.95 0.37
C 0.65 1.47 1.22
C 1.74 2.27 0.55
O 0.55 1.34 2.42
C -1.05 -0.25 0.77
H -3.21 -2.77 -2.31
H 0.59 -0.90 -2.04
H 1.52 -0.65 -0.52
H 2.31 2.77 1.32
H 2.39 1.61 -0.03
H 1.31 2.99 -0.14
H -0.85 -0.45 1.82
H -2.11 -0.11 0.61

19
C#C[C@@]1(Br)CON(C(C)=O)C1 conformer 4, 0.117 eV
C -1.15 -3.42 -1.00
C -0.64 -2.35 -0.83
C -0.06 -1.03 -0.62
Br 1.90 -1.21 -0.63
C -0.49 0.04 -1.66
O -1.27 0.97 -0.91
N -0.66 1.02 0.35
C 0.44 1.90 0.42
C 1.20 1.84 1.72
O 0.70 2.67 -0.47
C -0.51 -0.38 0.71
H -1.59 -4.38 -1.15
H 0.38 0.53 -2.09
H -1.13 -0.37 -2.43
H 1.99 1.10 1.64
H 1.64 2.81 1.89
H 0.55 1.57 2.56
H -1.49 -0.77 0.98
H 0.19 -0.53 1.51